Geometry (calculated, gas phase, Å, at the energy minimum):

21
C8H9NO3
C -0.63 0.64 1.97
N 0.60 0.17 -0.03
H -1.59 0.55 -1.93
C -0.43 -0.63 -0.54
C -1.43 -0.38 -1.42
C 0.32 1.00 1.11
H -0.89 1.30 2.78
H 1.05 2.81 0.24
H 0.59 2.92 1.95
O -0.51 -1.91 -0.07
H -1.16 -0.30 1.88
H 2.83 -0.90 -1.80
C -2.18 -1.59 -1.51
O 2.88 0.47 -0.00
O 1.90 -0.81 -1.57
H -3.05 -1.77 -2.12
H 2.11 2.14 1.47
C 1.88 -0.01 -0.49
H -1.78 -3.50 -0.44
C 1.07 2.29 1.20
C -1.58 -2.48 -0.69

Structure: C=C(C)N(C(=O)O)c1ccco1

20
C6H9NO4
N -0.42 0.18 0.16
H -0.26 -1.05 2.82
C -0.09 0.84 -1.07
H 0.94 -0.10 -3.93
O 0.35 -1.31 -2.08
O 0.70 0.56 -3.27
O -2.41 -0.22 -0.80
H 2.22 0.04 -0.21
H -0.94 1.40 -1.45
C 1.88 0.02 0.81
H 0.72 1.55 -0.89
H -3.20 -0.76 -0.66
C 0.14 -0.07 2.58
C -1.61 -0.50 0.25
H 1.00 0.13 3.23
H 2.63 -0.03 1.59
O -1.94 -1.25 1.14
C 0.59 0.01 1.15
H -0.64 0.66 2.79
C 0.34 -0.12 -2.16

Structure: C=C(C)N(CC(=O)O)C(=O)O

17
C5H8FNO2
F -0.52 -2.18 1.35
C -1.55 -0.61 -1.11
C -0.53 0.17 -0.74
H 0.96 1.35 -1.71
C 0.63 0.71 1.32
O 0.31 1.88 1.31
H 1.43 -1.75 1.17
H -0.30 2.29 -0.93
H -1.86 -1.47 -0.53
H 0.54 -2.12 -0.35
C 0.51 -1.61 0.60
N 0.28 -0.22 0.37
H -2.10 -0.37 -2.01
O 1.40 0.18 2.30
C -0.11 1.39 -1.50
H 1.57 0.91 2.90
H -0.66 1.43 -2.44

Structure: C=C(C)N(CF)C(=O)O